**Calculated electron affinities of radicals (isolated molecules, 298.15 K, from a machine-learned potential, ±2 kJ/mol)**

radical: anion, electron affinity (kJ/mol)
Cc1cccc(C(C)C2CCCOCC2)c1S([NH])(=O)=O: Cc1cccc(C(C)C2CCCOCC2)c1S([NH-])(=O)=O, 344
[S]C1CCOCC1: [S-]C1CCOCC1, 216
Cc1ccc([CH]C(=O)CC(O)C(F)F)cc1: Cc1ccc([CH-]C(=O)CC(O)C(F)F)cc1, 224
Cc1ccc(CC(=O)[CH]C(O)C(F)F)cc1: Cc1ccc(CC(=O)[CH-]C(O)C(F)F)cc1, 254
Cc1ccc(CC(=O)CC([O])C(F)F)cc1: Cc1ccc(CC(=O)CC([O-])C(F)F)cc1, 303
[CH2]C(=O)Oc1c[nH]c(C(C)C)n1: [CH2-]C(=O)Oc1c[nH]c(C(C)C)n1, 186
CC(=O)OC1=C[N]C(C(C)C)=N1: CC(=O)Oc1c[n-]c(C(C)C)n1, 265
C=C[CH]C(=O)NCBr: C=C[CH-]C(=O)NCBr, 194
CC([S])CCl: CC([S-])CCl, 245
O=C([CH]Br)C(O)Cc1ccccc1: O=C([CH-]Br)C(O)Cc1ccccc1, 253
O=C(CBr)[C](O)Cc1ccccc1: O=C(CBr)[C-](O)Cc1ccccc1, 185
[O]C(Cc1ccccc1)C(=O)CBr: O=C(CBr)C([O-])Cc1ccccc1, 284
CO[N]c1nc[nH]n1: CO[N-]c1nc[nH]n1, 126
CONC1=N[N]C=N1: CONc1nc[n-]n1, 288
CCCN=CCC[O]: CCCN=CCC[O-], 204